Binding of pairs of molecules, computed (gas phase, best geometry found, against the relaxed molecules far apart, ±0.004 eV)

pair: interaction energy (eV) | closest contact
OC=O with fluorine, FF: -0.073 | H···F 2.31 Å
N/N=C/[C@@H]1CO1 with 2-pyridone, O=c1cccc[nH]1: -0.398 | N···H 1.98 Å
C=C=CC(N)=O with OC=O: -0.709 | O···H 1.64 Å
CS/C=C/CS with fluoromethane, CF: -0.194 | H···F 2.51 Å
pyridine, c1ccncc1 with uracil, O=c1cc[nH]c(=O)[nH]1: -0.275 | H···O 3.13 Å
hydronium, [OH3+] with bromomethane, CBr: -0.974 | H···Br 1.95 Å